## Reaction enthalpies from bond strengths, computed (isolated molecules, 298.15 K, bond dissociation enthalpies in kJ/mol, machine-learned potential, ±2 kJ/mol)

OCC1COC(O)C1 + CCl → CO + OCC1COC(Cl)C1; broken O-C in OCC1COC(O)C1 418, C-Cl in CCl 350; formed O-C in CO 384, C-Cl in OCC1COC(Cl)C1 349; ΔH 768 - 733 = 35 kJ/mol

COc1ccc(C=CC(O)[N+](=O)[O-])cc1 + [H][H] → O=[N+]([O-])CO + C=Cc1ccc(OC)cc1; broken C-C in COc1ccc(C=CC(O)[N+](=O)[O-])cc1 378, H-H in [H][H] 435; formed C-H in O=[N+]([O-])CO 364, C-H in C=Cc1ccc(OC)cc1 464; ΔH 813 - 828 = -15 kJ/mol